Computed geometry (gas phase, Å, at the energy minimum):

O/N=C/[C@H]1CCC[C@H]1S, C6H11NOS:

20
O/N=C/[C@H]1CCC[C@H]1S
C 1.44 -0.55 1.52
N -1.42 1.86 -1.50
H 2.46 -0.83 -0.38
H -0.50 0.39 1.83
H 2.38 -0.15 1.89
O -2.77 2.19 -1.66
H -1.91 -1.78 -0.80
H 1.85 -2.34 0.29
H 0.80 1.05 -0.83
H 1.06 -1.24 2.27
C 1.64 -1.28 0.18
C 0.35 -1.01 -0.60
C -1.28 0.97 -0.60
C 0.40 0.56 1.24
H 0.77 1.55 1.49
H -2.15 0.58 -0.07
H 0.46 -1.16 -1.67
S -0.92 -2.16 0.01
C 0.08 0.47 -0.26
H -2.74 2.87 -2.34

Rotational constants (GHz): 2.205, 0.858, 0.703

O/N=C\[C@H]1CCC[C@@H]1S, C6H11NOS:

20
O/N=C\[C@H]1CCC[C@@H]1S
C -0.57 1.85 0.39
O 0.97 -2.71 0.31
H 1.22 -1.74 -2.08
H -0.43 -0.63 2.28
H 1.63 -0.13 -0.14
H 1.47 -3.48 0.59
C 0.48 1.63 -0.70
C -1.49 0.65 0.22
N 0.59 -2.15 1.55
H -2.08 0.77 -0.69
H 1.40 2.19 -0.55
H -0.10 1.83 1.38
H -1.09 2.81 0.29
S 0.95 -0.46 -2.39
C 0.72 0.11 -0.68
H -0.92 -1.32 -0.57
C -0.11 -1.10 1.36
H -2.18 0.49 1.05
C -0.51 -0.52 0.04
H 0.06 1.92 -1.66

Rotational constants (GHz): 1.615, 1.287, 0.812

C=CC/C=N/CC(N)=O, C6H10N2O:

19
C=CC/C=N/CC(N)=O
H 0.86 1.61 -1.62
C -1.42 2.53 -2.50
H -1.05 -1.38 1.98
H -0.28 1.33 0.62
C -0.03 0.49 -0.05
H 1.52 -2.39 0.56
O 1.10 -1.88 3.63
C -0.09 -0.89 1.82
H -2.38 2.83 -2.89
N 0.10 -0.69 0.39
H 2.37 -3.16 1.88
C 0.96 -1.81 2.43
N 1.68 -2.52 1.54
H -1.99 0.56 -2.10
H 0.46 -0.07 -2.02
H -0.09 0.04 2.40
C -1.19 1.29 -2.07
H -0.64 3.28 -2.48
C 0.11 0.82 -1.50

Rotational constants (GHz): 6.390, 0.547, 0.521

C=CC/C=N\CC(N)=O, C6H10N2O:

19
C=CC/C=N\CC(N)=O
H -3.25 1.01 -0.13
C 0.73 -0.52 0.88
H 4.06 -0.21 0.70
C -1.48 1.87 -0.81
H -1.87 2.88 -0.77
C -2.24 0.84 -0.46
C -0.47 -0.82 -1.11
H 0.37 -1.37 1.46
H -0.46 -1.01 -2.18
O 2.34 0.06 2.53
C -1.81 -0.61 -0.47
H -0.46 1.75 -1.14
C 2.14 -0.24 1.37
H 0.12 0.35 1.17
N 0.67 -0.79 -0.54
H 2.84 -0.63 -0.50
N 3.10 -0.38 0.44
H -2.55 -1.20 -1.01
H -1.80 -0.98 0.56

Rotational constants (GHz): 3.134, 0.822, 0.766

O=C[C@H](Cl)COC(F)(F)F, C4H4ClF3O2:

14
O=C[C@H](Cl)COC(F)(F)F
O 0.04 -0.44 1.23
F 2.09 -1.26 1.48
C -0.96 0.39 -2.25
Cl -2.09 1.41 -0.07
O 0.09 0.37 -2.83
C 1.13 -0.49 2.01
H 0.74 1.01 -0.08
C 0.26 0.03 -0.10
H -1.64 -0.82 -0.62
F 1.67 0.72 2.20
H -1.91 0.63 -2.75
C -1.09 0.11 -0.76
H 0.89 -0.67 -0.64
F 0.79 -0.99 3.17

Rotational constants (GHz): 1.874, 0.606, 0.508